## Computed enthalpies of homolysis (isolated molecules, 298.15 K, some bonds left out, ±0.5 kcal/mol)

### CC=CCP(=O)(OC)OC

bond,radicals formed,enthalpy of homolysis (kcal/mol)
C-P,[CH2]C=CC + CO[P](=O)OC,77.8
C-H,[CH2]C=CCP(=O)(OC)OC + [H],87.1
C-H,CC=C[CH]P(=O)(OC)OC + [H],87.6
C-O,CC=CCP([O])(=O)OC + [CH3],90.5
C-H,[CH2]OP(=O)(CC=CC)OC + [H],99.8
C-C,[CH]=CC + [CH2]P(=O)(OC)OC,102.1
C-C,[CH3] + [CH]=CCP(=O)(OC)OC,102.2
C-H,C[C]=CCP(=O)(OC)OC + [H],108.6
C-H,CC=[C]CP(=O)(OC)OC + [H],109.6
O-P,CC=CC[P](=O)OC + C[O],109.9

### C=CC=CC(=O)CF

bond,radicals formed,enthalpy of homolysis (kcal/mol)
C-C,C=CC=C[C]=O + [CH2]F,82.7
C-H,C=CC=CC(=O)[CH]F + [H],90.5
C-H,C=[C]C=CC(=O)CF + [H],96.7
C-C,[CH]=CC=C + O=[C]CF,98.9
C-H,C=C[C]=CC(=O)CF + [H],103.5
C-F,[CH2]C(=O)C=CC=C + [F],103.8
C-H,[CH]=CC=CC(=O)CF + [H],112.2
C-H,C=CC=[C]C(=O)CF + [H],113.0
C-C,[CH]=C + [CH]=CC(=O)CF,118.1

### O=Cc1nccc(S)n1

bond,radicals formed,enthalpy of homolysis (kcal/mol)
C-S,O=Cc1n[c]ccn1 + [SH],85.7
S-H,O=Cc1nccc([S])n1 + [H],90.1
C-C,[CH]=O + Sc1ccn[c]n1,91.5
C-H,O=[C]c1nccc(S)n1 + [H],91.8
C-H,O=Cc1n[c]cc(S)n1 + [H],108.0
C-H,O=Cc1nc[c]c(S)n1 + [H],115.0

### CC1NC1OC(F)(F)F

bond,radicals formed,enthalpy of homolysis (kcal/mol)
C-C,[CH3] + FC(F)(F)OC1[CH]N1,96.9
N-H,CC1[N]C1OC(F)(F)F + [H],98.3
C-H,[CH2]C1NC1OC(F)(F)F + [H],99.2
C-H,C[C]1NC1OC(F)(F)F + [H],103.6
C-H,CC1N[C]1OC(F)(F)F + [H],104.2
C-O,CC1[CH]N1 + [O]C(F)(F)F,105.3
C-F,CC1NC1O[C](F)F + [F],127.8

### Cc1ccc(C=CCOO)cc1

bond,radicals formed,enthalpy of homolysis (kcal/mol)
O-O,Cc1ccc(C=CC[O])cc1 + [OH],45.0
C-O,[CH2]C=Cc1ccc(C)cc1 + [O]O,51.0
O-H,Cc1ccc(C=CCO[O])cc1 + [H],86.2
C-H,[CH2]c1ccc(C=CCOO)cc1 + [H],88.2
C-C,[CH3] + OOCC=Cc1cc[c]cc1,103.7
C-H,Cc1ccc([C]=CCOO)cc1 + [H],104.3
C-H,Cc1ccc(C=[C]COO)cc1 + [H],109.4
C-H,Cc1[c]cc(C=CCOO)cc1 + [H],112.5
C-H,Cc1c[c]c(C=CCOO)cc1 + [H],112.9
C-C,Cc1cc[c]cc1 + [CH]=CCOO,117.8

### COC1(NC(C)=O)CC(N)CS1

bond,radicals formed,enthalpy of homolysis (kcal/mol)
C-O,C[O] + CC(=O)N[C]1CC(N)CS1,80.0
C-N,COC1(NC(C)=O)C[CH]CS1 + [NH2],86.4
C-C,COC1(N[C]=O)CC(N)CS1 + [CH3],87.6
C-N,CO[C]1CC(N)CS1 + CC([NH])=O,90.1
C-H,COC1(NC(C)=O)C[C](N)CS1 + [H],92.1
C-N,COC1([NH])CC(N)CS1 + C[C]=O,92.1
C-H,COC1(NC(C)=O)CC(N)[CH]S1 + [H],93.0
C-H,COC1(NC(C)=O)[CH]C(N)CS1 + [H],97.5
C-H,[CH2]OC1(NC(C)=O)CC(N)CS1 + [H],97.5
C-H,[CH2]C(=O)NC1(OC)CC(N)CS1 + [H],98.7
N-H,COC1(NC(C)=O)CC([NH])CS1 + [H],101.4
N-H,COC1([N]C(C)=O)CC(N)CS1 + [H],104.9